Conformers, calculated (gas phase, atoms numbered as in the SMILES, hydrogens last, ±0.004 eV)

**CC(=O)N[C@@H]1C=CCC[C@@H]1c1ccco1**

conformer,shape,ΔE (eV)
1,C1-C2-N4-C5 -169°; C2-N4-C5-C6 -165°; C9-C10-C11-C12 114°,0.000
2,C1-C2-N4-C5 -175°; C2-N4-C5-C6 -143°; C9-C10-C11-C12 -23°,0.016
3,C1-C2-N4-C5 -175°; C2-N4-C5-C6 -78°; C9-C10-C11-C12 137°,0.040
4,C1-C2-N4-C5 13°; C2-N4-C5-C6 -146°; C9-C10-C11-C12 -36°,0.058
5,C1-C2-N4-C5 172°; C2-N4-C5-C6 58°; C9-C10-C11-C12 -8°,0.105

**CC(=O)N[C@@H]1C=CCC[C@H]1c1ccco1**

conformer,shape,ΔE (eV)
1,C1-C2-N4-C5 -178°; C2-N4-C5-C6 -117°; C9-C10-C11-C12 110°,0.000
2,C1-C2-N4-C5 179°; C2-N4-C5-C6 -155°; C9-C10-C11-C12 116°,0.043
3,C1-C2-N4-C5 -172°; C2-N4-C5-C6 -76°; C9-C10-C11-C12 27°,0.060
4,C1-C2-N4-C5 172°; C2-N4-C5-C6 66°; C9-C10-C11-C12 -119°,0.079
5,C1-C2-N4-C5 14°; C2-N4-C5-C6 -144°; C9-C10-C11-C12 -135°,0.083